Bond lengths and angles (computed, gas phase, atoms numbered as in the SMILES, hydrogens last)

COC(=O)[C@@H](Cl)CCc1ccc([N+](=O)[O-])cc1:

bond: length (Å)
C1-O2: 1.434
O2-C3: 1.334
C3=O4: 1.203
C3-C5: 1.516
C5-Cl6: 1.797
C5-C7: 1.513
C7-C8: 1.530
C8-C9: 1.504
C9:C10: 1.396
C10:C11: 1.389
C11:C12: 1.385
C12-N13: 1.468
N13=O14: 1.222
N13-O15: 1.222
C12:C16: 1.387
C16:C17: 1.387
C17:C9: 1.397

angle: value (degrees)
C1-O2-C3: 114.5
O2-C3-O4: 124.7
O2-C3-C5: 110.9
O4-C3-C5: 124.4
C3-C5-Cl6: 106.4
C3-C5-C7: 111.8
Cl6-C5-C7: 111.1
C5-C7-C8: 113.7
C7-C8-C9: 112.5
C8-C9-C10: 121.0
C8-C9-C17: 120.1
C10-C9-C17: 118.8
C9-C10-C11: 121.0
C10-C11-C12: 118.5

COC(=O)CC[C@@H](Cl)SC:

bond: length (Å)
C1-O2: 1.432
O2-C3: 1.340
C3=O4: 1.206
C3-C5: 1.506
C5-C6: 1.519
C6-C7: 1.520
C7-Cl8: 1.810
C7-S9: 1.788
S9-C10: 1.798

angle: value (degrees)
C1-O2-C3: 114.6
O2-C3-O4: 123.4
O2-C3-C5: 111.0
O4-C3-C5: 125.6
C3-C5-C6: 113.2
C5-C6-C7: 114.3
C6-C7-Cl8: 110.3
C6-C7-S9: 109.1
Cl8-C7-S9: 111.7
C7-S9-C10: 99.3

COC(=O)CC[C@@H](Cl)c1ccccc1:

bond: length (Å)
C1-O2: 1.432
O2-C3: 1.340
C3=O4: 1.206
C3-C5: 1.506
C5-C6: 1.518
C6-C7: 1.522
C7-Cl8: 1.809
C7-C9: 1.501
C9:C10: 1.392
C10:C11: 1.392
C11:C12: 1.389
C12:C13: 1.393
C13:C14: 1.388
C14:C9: 1.395

angle: value (degrees)
C1-O2-C3: 114.5
O2-C3-O4: 123.3
O2-C3-C5: 111.2
O4-C3-C5: 125.5
C3-C5-C6: 112.6
C5-C6-C7: 114.1
C6-C7-Cl8: 109.5
C6-C7-C9: 112.4
Cl8-C7-C9: 110.2
C7-C9-C10: 119.3
C7-C9-C14: 121.4
C10-C9-C14: 119.3
C9-C10-C11: 120.5
C10-C11-C12: 120.0

CO[C@@H](Cl)CCC(F)(F)F:

bond: length (Å)
C1-O2: 1.420
O2-C3: 1.372
C3-Cl4: 1.828
C3-C5: 1.511
C5-C6: 1.521
C6-C7: 1.501
C7-F8: 1.338
C7-F9: 1.341
C7-F10: 1.341

angle: value (degrees)
C1-O2-C3: 114.0
O2-C3-Cl4: 111.1
O2-C3-C5: 109.4
Cl4-C3-C5: 109.6
C3-C5-C6: 112.3
C5-C6-C7: 111.9
C6-C7-F8: 111.3
C6-C7-F9: 112.0
C6-C7-F10: 112.1
F8-C7-F9: 107.1
F8-C7-F10: 107.1
F9-C7-F10: 106.8

CO[C@@H](Cl)CCCC#N:

bond: length (Å)
C1-O2: 1.420
O2-C3: 1.371
C3-Cl4: 1.833
C3-C5: 1.510
C5-C6: 1.520
C6-C7: 1.530
C7-C8: 1.464
C8#N9: 1.156

angle: value (degrees)
C1-O2-C3: 113.9
O2-C3-Cl4: 111.1
O2-C3-C5: 109.6
Cl4-C3-C5: 109.6
C3-C5-C6: 113.4
C5-C6-C7: 112.0
C6-C7-C8: 112.0
C7-C8-N9: 178.2

COC[C@@H](Cl)CCC(C)=O:

bond: length (Å)
C1-O2: 1.416
O2-C3: 1.406
C3-C4: 1.525
C4-Cl5: 1.799
C4-C6: 1.515
C6-C7: 1.518
C7-C8: 1.514
C8-C9: 1.506
C8=O10: 1.213

angle: value (degrees)
C1-O2-C3: 113.1
O2-C3-C4: 112.5
C3-C4-Cl5: 106.9
C3-C4-C6: 112.5
Cl5-C4-C6: 110.6
C4-C6-C7: 113.7
C6-C7-C8: 113.7
C7-C8-C9: 116.2
C7-C8-O10: 122.0
C9-C8-O10: 121.8